# Bond dissociation enthalpies (calculated, isolated molecules, 298.15 K, some bonds left out, ±0.5 kcal/mol)

## CCc1ccc(N)s1

| bond | radicals formed | bond dissociation enthalpy (kcal/mol) |
| --- | --- | --- |
| C-H | CCc1c[c]c(N)s1 + hydrogen atom ([H]) | 115.8 |
| C-H | CCc1[c]cc(N)s1 + hydrogen atom ([H]) | 114.8 |
| C-C | ethyl radical ([CH2]C) + Nc1cc[c]s1 | 107.0 |
| C-N | CCc1cc[c]s1 + amino radical ([NH2]) | 104.3 |
| C-H | [CH2]Cc1ccc(N)s1 + hydrogen atom ([H]) | 101.6 |
| C-H | C[CH]c1ccc(N)s1 + hydrogen atom ([H]) | 82.8 |
| N-H | CCc1ccc([NH])s1 + hydrogen atom ([H]) | 79.5 |
| C-C | methyl radical ([CH3]) + [CH2]c1ccc(N)s1 | 73.0 |

## O=C(OCC(F)F)c1nncc2nn[nH]c12

| bond | radicals formed | bond dissociation enthalpy (kcal/mol) |
| --- | --- | --- |
| C-F | O=C(OC[CH]F)c1nncc2nn[nH]c12 + fluorine atom ([F]) | 118.8 |
| N-H | O=C(OCC(F)F)c1nncc2c1[N]N=N2 + hydrogen atom ([H]) | 116.1 |
| C-H | O=C(OCC(F)F)c1nn[c]c2nn[nH]c12 + hydrogen atom ([H]) | 110.1 |
| C-C | O=[C]OCC(F)F + [c]1nncc2nn[nH]c12 | 103.9 |
| C-H | O=C(OC[C](F)F)c1nncc2nn[nH]c12 + hydrogen atom ([H]) | 102.3 |
| C-O | O=[C]c1nncc2nn[nH]c12 + [O]CC(F)F | 102.2 |
| C-H | O=C(O[CH]C(F)F)c1nncc2nn[nH]c12 + hydrogen atom ([H]) | 99.9 |
| C-C | [CH2]OC(=O)c1nncc2nn[nH]c12 + F[CH]F | 92.0 |
| C-O | [O]C(=O)c1nncc2nn[nH]c12 + [CH2]C(F)F | 91.5 |

## CC(=O)OCC(=O)C(=O)O

| bond | radicals formed | bond dissociation enthalpy (kcal/mol) |
| --- | --- | --- |
| C-O | CC(=O)OCC(=O)[C]=O + hydroxyl radical ([OH]) | 108.3 |
| C-O | acetyl radical (C[C]=O) + [O]CC(=O)C(=O)O | 102.3 |
| C-H | [CH2]C(=O)OCC(=O)C(=O)O + hydrogen atom ([H]) | 98.8 |
| C-C | methyl radical ([CH3]) + O=[C]OCC(=O)C(=O)O | 97.0 |
| C-H | CC(=O)O[CH]C(=O)C(=O)O + hydrogen atom ([H]) | 91.7 |
| C-C | [CH2]OC(C)=O + O=[C]C(=O)O | 84.8 |
| C-C | CC(=O)OC[C]=O + O=[C]O | 80.8 |
| C-O | CC([O])=O + [CH2]C(=O)C(=O)O | 78.8 |

## NCC(CS)C(F)(F)F

| bond | radicals formed | bond dissociation enthalpy (kcal/mol) |
| --- | --- | --- |
| C-F | NCC(CS)[C](F)F + fluorine atom ([F]) | 127.3 |
| N-H | [NH]CC(CS)C(F)(F)F + hydrogen atom ([H]) | 100.8 |
| C-H | NC[C](CS)C(F)(F)F + hydrogen atom ([H]) | 98.5 |
| C-C | NC[CH]CS + F[C](F)F | 98.2 |
| C-H | NCC([CH]S)C(F)(F)F + hydrogen atom ([H]) | 94.5 |
| C-H | N[CH]C(CS)C(F)(F)F + hydrogen atom ([H]) | 92.1 |
| C-N | amino radical ([NH2]) + [CH2]C(CS)C(F)(F)F | 87.3 |
| S-H | NCC(C[S])C(F)(F)F + hydrogen atom ([H]) | 87.1 |
| C-C | NC[CH]C(F)(F)F + [CH2]S | 84.9 |
| C-C | [CH2]N + FC(F)(F)[CH]CS | 83.3 |
| C-S | [CH2]C(CN)C(F)(F)F + sulfanyl radical ([SH]) | 75.5 |

## CC(=O)NCCC(CO)CCN

| bond | radicals formed | bond dissociation enthalpy (kcal/mol) |
| --- | --- | --- |
| N-H | CC(=O)[N]CCC(CO)CCN + hydrogen atom ([H]) | 108.0 |
| O-H | CC(=O)NCCC(C[O])CCN + hydrogen atom ([H]) | 103.3 |
| N-H | CC(=O)NCCC(CO)CC[NH] + hydrogen atom ([H]) | 99.4 |
| C-H | [CH2]C(=O)NCCC(CO)CCN + hydrogen atom ([H]) | 98.5 |
| C-H | CC(=O)NCCC([CH]CN)CO + hydrogen atom ([H]) | 98.4 |
| C-H | CC(=O)NC[CH]C(CO)CCN + hydrogen atom ([H]) | 97.5 |
| C-H | CC(=O)NCC[C](CO)CCN + hydrogen atom ([H]) | 96.6 |
| C-O | [CH2]C(CCN)CCNC(C)=O + hydroxyl radical ([OH]) | 96.5 |
| C-N | CC([NH])=O + [CH2]CC(CO)CCN | 95.7 |
| C-N | acetyl radical (C[C]=O) + [NH]CCC(CO)CCN | 95.6 |
| C-H | CC(=O)NCCC([CH]O)CCN + hydrogen atom ([H]) | 93.1 |
| C-H | CC(=O)N[CH]CC(CO)CCN + hydrogen atom ([H]) | 92.1 |
| C-H | CC(=O)NCCC(CO)C[CH]N + hydrogen atom ([H]) | 90.6 |
| C-C | methyl radical ([CH3]) + NCCC(CO)CCN[C]=O | 89.6 |
| C-C | [CH2]CNC(C)=O + NCC[CH]CO | 87.7 |
| C-C | CC(=O)NCC[CH]CO + [CH2]CN | 85.7 |
| C-N | [CH2]CC(CO)CCNC(C)=O + amino radical ([NH2]) | 84.1 |
| C-C | CC(=O)NCC[CH]CCN + [CH2]O | 82.9 |
| C-C | [CH2]NC(C)=O + [CH2]C(CO)CCN | 81.9 |
| C-C | [CH2]C(CO)CCNC(C)=O + [CH2]N | 80.9 |

## C=CC=CC(=O)c1ccc([N+](=O)[O-])cc1

| bond | radicals formed | bond dissociation enthalpy (kcal/mol) |
| --- | --- | --- |
| C-C | vinyl radical ([CH]=C) + [CH]=CC(=O)c1ccc([N+](=O)[O-])cc1 | 117.3 |
| C-H | C=CC=CC(=O)c1c[c]c([N+](=O)[O-])cc1 + hydrogen atom ([H]) | 115.5 |
| C-H | [CH]=CC=CC(=O)c1ccc([N+](=O)[O-])cc1 + hydrogen atom ([H]) | 112.2 |
| C-H | C=CC=CC(=O)c1[c]cc([N+](=O)[O-])cc1 + hydrogen atom ([H]) | 111.6 |
| C-H | C=CC=[C]C(=O)c1ccc([N+](=O)[O-])cc1 + hydrogen atom ([H]) | 109.0 |
| C-H | C=C[C]=CC(=O)c1ccc([N+](=O)[O-])cc1 + hydrogen atom ([H]) | 102.3 |
| C-C | [CH]=CC=C + O=[C]c1ccc([N+](=O)[O-])cc1 | 98.2 |
| C-H | C=[C]C=CC(=O)c1ccc([N+](=O)[O-])cc1 + hydrogen atom ([H]) | 96.6 |
| C-C | C=CC=C[C]=O + O=[N+]([O-])c1cc[c]cc1 | 96.4 |
| C-N | C=CC=CC(=O)c1cc[c]cc1 + O=[N+][O-] | 72.6 |